Electron affinities of radicals (computed, gas phase, 298.15 K, ±2 kJ/mol):

radical,anion,electron affinity (kJ/mol)
O=C1[CH]C(C(=O)O)C(=O)O1,O=C1[CH-]C(C(=O)O)C(=O)O1,308.9
O=C1C[C](C(=O)O)C(=O)O1,O=C1C[C-](C(=O)O)C(=O)O1,361.4
[O]C(=O)C1CC(=O)OC1=O,O=C1CC(C(=O)[O-])C(=O)O1,426.0
O=C1[CH]C(C(F)F)C(=O)O1,O=C1[CH-]C(C(F)F)C(=O)O1,285.0
O=C1C[C](C(F)F)C(=O)O1,O=C1C[C-](C(F)F)C(=O)O1,313.8